Bond dissociation enthalpies, computed (isolated molecules, 298.15 K, from a machine-learned potential, ±0.02 eV)

COCNC[N+](=O)[O-]

bond,radicals formed,bond dissociation enthalpy (eV)
C-O,methyl radical ([CH3]) + [O]CNC[N+](=O)[O-],3.671
C-O,methoxy radical (C[O]) + [CH2]NC[N+](=O)[O-],3.668
C-N,[CH2]OC + [NH]C[N+](=O)[O-],3.773
C-N,COC[NH] + [CH2][N+](=O)[O-],3.854
C-H,[CH2]OCNC[N+](=O)[O-] + hydrogen atom ([H]),4.247
C-H,CO[CH]NC[N+](=O)[O-] + hydrogen atom ([H]),4.140
N-H,COC[N]C[N+](=O)[O-] + hydrogen atom ([H]),4.499
C-H,COCN[CH][N+](=O)[O-] + hydrogen atom ([H]),3.753
C-N,[CH2]NCOC + O=[N+][O-],2.572

C=CS(=O)(=O)CCC1CO1

bond,radicals formed,bond dissociation enthalpy (eV)
C-S,vinyl radical ([CH]=C) + O=[S](=O)CCC1CO1,3.478
C-S,C=C[S](=O)=O + [CH2]CC1CO1,3.142
C-C,[CH2]S(=O)(=O)C=C + [CH2]C1CO1,3.932
C-C,[CH2]CS(=O)(=O)C=C + [CH]1CO1,4.155
C-H,[CH]=CS(=O)(=O)CCC1CO1 + hydrogen atom ([H]),4.816
C-H,C=[C]S(=O)(=O)CCC1CO1 + hydrogen atom ([H]),4.833
C-H,C=CS(=O)(=O)[CH]CC1CO1 + hydrogen atom ([H]),4.354
C-H,C=CS(=O)(=O)C[CH]C1CO1 + hydrogen atom ([H]),4.195
C-H,C=CS(=O)(=O)CC[C]1CO1 + hydrogen atom ([H]),4.470
C-H,C=CS(=O)(=O)CCC1[CH]O1 + hydrogen atom ([H]),4.509

Nc1cccc(C(=O)CCc2ccccc2)c1

bond,radicals formed,bond dissociation enthalpy (eV)
C-N,amino radical ([NH2]) + O=C(CCc1ccccc1)c1c[c]ccc1,4.531
C-C,Nc1c[c]ccc1 + O=[C]CCc1ccccc1,4.260
C-C,Nc1cccc([C]=O)c1 + [CH2]Cc1ccccc1,3.687
C-C,[CH2]C(=O)c1cccc(N)c1 + benzyl radical ([CH2]c1ccccc1),3.138
C-C,[CH2]CC(=O)c1cccc(N)c1 + phenyl radical ([c]1ccccc1),4.461
N-H,[NH]c1cccc(C(=O)CCc2ccccc2)c1 + hydrogen atom ([H]),3.964
C-H,Nc1[c]ccc(C(=O)CCc2ccccc2)c1 + hydrogen atom ([H]),4.907
C-H,Nc1c[c]cc(C(=O)CCc2ccccc2)c1 + hydrogen atom ([H]),4.873
C-H,Nc1cc[c]c(C(=O)CCc2ccccc2)c1 + hydrogen atom ([H]),4.889
C-H,Nc1cccc(C(=O)[CH]Cc2ccccc2)c1 + hydrogen atom ([H]),3.979
C-H,Nc1cccc(C(=O)C[CH]c2ccccc2)c1 + hydrogen atom ([H]),3.822
C-H,Nc1cccc(C(=O)CCc2[c]cccc2)c1 + hydrogen atom ([H]),4.879
C-H,Nc1cccc(C(=O)CCc2c[c]ccc2)c1 + hydrogen atom ([H]),4.873
C-H,Nc1cccc(C(=O)CCc2cc[c]cc2)c1 + hydrogen atom ([H]),4.891
C-H,Nc1[c]c(C(=O)CCc2ccccc2)ccc1 + hydrogen atom ([H]),4.854

CC(=O)c1c[nH]c(C=O)n1

bond,radicals formed,bond dissociation enthalpy (eV)
C-C,methyl radical ([CH3]) + O=[C]c1c[nH]c(C=O)n1,3.836
C-C,acetyl radical (C[C]=O) + O=Cc1n[c]c[nH]1,4.549
C-C,CC(=O)c1c[nH][c]n1 + formyl radical ([CH]=O),4.564
C-H,[CH2]C(=O)c1c[nH]c(C=O)n1 + hydrogen atom ([H]),4.154
C-H,CC(=O)c1[c][nH]c(C=O)n1 + hydrogen atom ([H]),5.279
N-H,CC(=O)C1=C[N]C(C=O)=N1 + hydrogen atom ([H]),4.480
C-H,CC(=O)c1c[nH]c([C]=O)n1 + hydrogen atom ([H]),4.091

CN(C)COCOCc1ccco1

bond,radicals formed,bond dissociation enthalpy (eV)
C-N,methyl radical ([CH3]) + C[N]COCOCc1ccco1,3.529
C-N,C[N]C + [CH2]OCOCc1ccco1,3.518
C-O,[CH2]N(C)C + [O]COCc1ccco1,3.505
C-O,CN(C)C[O] + [CH2]OCc1ccco1,3.854
C-O,[CH2]OCN(C)C + [O]Cc1ccco1,3.882
C-O,CN(C)COC[O] + [CH2]c1ccco1,2.991
C-C,[CH2]OCOCN(C)C + [c]1ccco1,4.704
C-H,[CH2]N(C)COCOCc1ccco1 + hydrogen atom ([H]),4.068
C-H,CN(C)[CH]OCOCc1ccco1 + hydrogen atom ([H]),4.178
C-H,CN(C)CO[CH]OCc1ccco1 + hydrogen atom ([H]),4.222
C-H,CN(C)COCO[CH]c1ccco1 + hydrogen atom ([H]),3.744
C-H,CN(C)COCOCc1[c]cco1 + hydrogen atom ([H]),5.209
C-H,CN(C)COCOCc1c[c]co1 + hydrogen atom ([H]),5.199
C-H,CN(C)COCOCc1cc[c]o1 + hydrogen atom ([H]),5.185

O=Cc1ccc2ccc(CO)nc2c1

bond,radicals formed,bond dissociation enthalpy (eV)
C-C,formyl radical ([CH]=O) + OCc1ccc2cc[c]cc2n1,4.299
C-C,O=Cc1ccc2cc[c]nc2c1 + [CH2]O,4.235
C-O,[CH2]c1ccc2ccc(C=O)cc2n1 + hydroxyl radical ([OH]),3.670
C-H,O=[C]c1ccc2ccc(CO)nc2c1 + hydrogen atom ([H]),3.965
C-H,O=Cc1[c]cc2ccc(CO)nc2c1 + hydrogen atom ([H]),4.988
C-H,O=Cc1c[c]c2ccc(CO)nc2c1 + hydrogen atom ([H]),4.904
C-H,O=Cc1ccc2[c]cc(CO)nc2c1 + hydrogen atom ([H]),4.897
C-H,O=Cc1ccc2c[c]c(CO)nc2c1 + hydrogen atom ([H]),4.925
C-H,O=Cc1ccc2ccc([CH]O)nc2c1 + hydrogen atom ([H]),3.412
O-H,[O]Cc1ccc2ccc(C=O)cc2n1 + hydrogen atom ([H]),4.644
C-H,O=Cc1[c]c2nc(CO)ccc2cc1 + hydrogen atom ([H]),5.014